Electron affinities of radicals (computed, isolated molecules, 298.15 K, from a machine-learned potential, ±0.5 kcal/mol)

radical,anion,electron affinity (kcal/mol)
C=C(C)C1=CC1C[O],C=C(C)C1=CC1C[O-],42.1